Bonds broken and formed (calculated, gas phase, 298.15 K, bond dissociation enthalpies in kJ/mol, from a machine-learned potential, ±2 kJ/mol)

C=Cc1cncc(C)c1 + C -> CC + C=Cc1cccnc1: ΔH 22.9 kJ/mol
  broken: C-C in C=Cc1cncc(C)c1 434.3, C-H in C 438.0
  formed: C-C in CC 376.5, C-H in C=Cc1cccnc1 472.9

CC(=O)Nc1cncc(Br)c1 + OO -> CC(=O)NO + Oc1cncc(Br)c1: ΔH -89.7 kJ/mol
  broken: N-C in CC(=O)Nc1cncc(Br)c1 459.7, O-O in OO 209.5
  formed: N-O in CC(=O)NO 294.1, C-O in Oc1cncc(Br)c1 464.8